Computed electron affinities of radicals (isolated molecules, 298.15 K, machine-learned potential, ±0.5 kcal/mol)

| radical | anion | electron affinity (kcal/mol) |
| --- | --- | --- |
| [CH2]C(=O)CC1=CC(=O)C=CC1=O | [CH2-]C(=O)CC1=CC(=O)C=CC1=O | 54.8 |
| CC(=O)[CH]C1=CC(=O)C=CC1=O | CC(=O)[CH-]C1=CC(=O)C=CC1=O | 66.2 |
| CC(C)c1cncc([O])c1 | CC(C)c1cncc([O-])c1 | 58.5 |
| [CH2]C(=O)OC(C)Cc1ccc(F)cc1 | [CH2-]C(=O)OC(C)Cc1ccc(F)cc1 | 46.0 |